Computed geometry (gas phase, Å, at the energy minimum)

19
C6H9N3O
H 2.03 2.34 -2.20
H -1.57 -0.74 2.34
C -0.89 -1.51 -0.18
H 0.35 1.94 1.63
H 0.94 -0.14 -1.94
O -1.31 -3.46 -1.10
C 1.34 2.59 -0.14
C 0.96 0.64 -1.20
H 1.61 3.58 0.17
C -0.24 -0.57 0.79
N -0.58 -2.74 -0.15
N 0.67 1.74 0.70
C 1.53 1.94 -1.33
H -0.97 -4.35 -1.00
H 0.49 -1.15 1.36
C 0.43 0.55 0.07
N -1.18 -0.00 1.77
H -1.95 0.45 1.29
H -1.64 -1.13 -0.87

Structure: N[C@@H](/C=N/O)c1ccc[nH]1

36
C12H13N7O2S2
C -0.36 -1.62 3.24
C -0.40 1.36 -3.23
H 0.83 -0.36 -1.32
O 3.72 0.53 0.26
S 2.62 1.46 0.30
N 0.21 0.66 -5.22
H -3.72 -2.22 2.85
N -0.35 2.26 -2.17
C 1.37 -0.66 1.64
C 0.65 2.31 -1.39
H -1.91 -2.41 4.52
C -0.00 -1.13 2.01
N 0.46 1.53 -4.30
N -0.91 -0.57 -0.21
N -2.15 -0.65 -0.71
O 2.84 2.85 0.59
H 2.64 1.87 -1.95
C -1.70 -2.02 3.54
H -4.09 -1.25 -0.13
H 0.43 1.23 1.07
H 1.62 1.39 2.37
H 0.39 -1.72 4.01
H 0.65 3.11 -0.66
C -1.04 -1.03 1.05
N -1.32 0.42 -3.33
C -2.38 -1.41 1.33
H 2.09 -0.94 2.41
C -3.06 -1.14 0.15
H 2.41 -0.49 -1.86
S -1.05 -0.30 -4.76
H -2.28 -0.33 -1.66
H 1.69 -1.15 0.72
C -2.71 -1.92 2.61
C 1.85 1.39 -1.36
C 1.39 0.86 1.44
N 1.57 0.08 -1.86

Structure: N[C@@H](/C=N\c1nnsn1)S(=O)(=O)CCc1cccc2c[nH]nc12

24
C7H11Br2ClN2O
H -0.68 2.93 -0.61
H -2.57 -1.71 0.91
C 1.13 -0.70 0.36
H -0.50 -2.92 0.44
C 1.66 2.01 -1.21
H -1.30 -0.86 -1.00
O 2.36 2.04 -2.20
N -0.73 2.23 -1.34
C 0.07 0.38 0.06
H -0.67 -2.80 2.20
Cl 0.02 1.48 1.50
H 1.86 2.65 -0.34
C -0.52 -2.22 1.29
H 0.33 0.59 -2.05
N 0.75 -1.52 1.42
H -0.63 2.70 -2.23
H -2.05 0.50 -0.18
Br 2.89 0.00 0.77
Br 1.39 -1.78 -1.37
C -1.63 -1.20 1.10
C 0.35 1.25 -1.18
H 1.51 -2.13 1.71
H -1.74 -0.62 2.01
C -1.31 -0.29 -0.07

Structure: N[C@@H](C=O)[C@@]1(Cl)CCCNC1(Br)Br

34
C10H17BrN2O3S
O 2.73 1.53 -0.33
N -0.99 2.39 2.20
H -1.00 3.28 1.72
O 0.36 1.17 4.14
C -1.37 -0.46 -2.15
C 0.95 -0.03 -0.13
H -0.17 -3.32 -0.53
H 1.75 -1.86 -0.90
C -0.34 -2.24 -0.57
C -0.24 0.52 0.72
H -1.82 -2.54 -2.06
H -0.68 -0.32 1.26
O 2.97 -0.09 1.20
Br -0.73 2.68 -1.16
S 0.19 -2.29 -3.33
C 0.97 -1.56 -0.19
C 0.68 0.86 3.01
H 3.61 1.74 0.03
H -2.06 -0.43 -2.99
H 1.28 -1.93 0.79
H 0.28 -3.60 -3.11
C 2.31 0.44 0.34
H 0.86 0.39 -1.13
H -1.11 -2.02 0.17
H -2.96 0.44 -1.22
H -2.13 1.48 0.52
C 0.14 1.58 1.79
N -2.04 0.11 -0.98
H -0.52 0.17 -2.44
C -0.93 -1.92 -1.94
C -1.40 1.02 -0.14
H 1.37 0.03 2.83
H -0.92 2.56 3.20
H 0.95 2.20 1.38

Structure: N[C@@H](C=O)[C@@H]1[C@@H](C(=O)O)CC[C@H](S)CN[C@@H]1Br

34
C10H17BrN2O3S
H 3.77 -2.93 -1.44
H 0.25 1.33 1.96
O -1.77 -2.34 0.41
C -1.36 2.03 0.79
H 2.94 -0.76 -0.48
C 0.69 -1.43 1.04
C -0.53 -0.47 1.16
H 1.11 -0.50 -2.89
H 0.28 -2.17 -0.98
H 1.60 -2.94 -0.14
C 2.18 -1.17 -1.15
C 0.88 1.17 -0.05
N 0.52 0.60 -1.25
H -2.05 3.16 -0.77
C 1.57 -0.05 -2.00
H -2.53 1.58 -0.82
H 1.79 0.73 0.32
H -3.50 2.08 1.37
C -2.51 1.75 1.74
C -1.73 -0.99 0.41
O -2.63 -0.34 -0.06
H -0.86 -0.57 2.20
S 3.07 -2.23 -2.34
N -1.77 2.20 -0.59
C -0.20 1.04 1.01
H 2.35 0.63 -2.34
H -0.21 1.09 -1.75
Br 1.52 3.11 -0.17
O -2.39 1.23 2.82
H 0.43 -2.31 1.62
H -2.61 -2.57 0.00
H 1.53 -0.98 1.56
C 1.14 -1.97 -0.34
H -0.97 3.00 1.12

Structure: N[C@@H](C=O)[C@@H]1[C@H](Br)NC[C@H](S)CC[C@@H]1C(=O)O

34
C10H17BrN2O3S
H 0.18 0.21 -2.60
C -2.49 -2.57 0.15
C 0.61 0.24 -1.60
H 0.70 -1.88 1.93
H 1.22 -0.66 -1.51
O -2.27 -0.92 -1.86
C -1.81 0.10 -1.40
N 1.85 -0.43 1.09
Br -0.16 0.15 3.07
H -2.63 0.10 1.99
H -0.61 1.10 0.01
H 2.55 -0.83 1.70
H 4.40 2.70 0.38
H 1.97 1.65 -2.48
O -2.30 1.32 -1.70
H -1.81 -3.27 -0.35
C 2.60 1.38 -0.46
C 0.58 -0.91 1.46
H 3.34 0.64 -0.78
H 1.20 1.58 1.17
S 3.39 3.02 -0.43
C 2.10 1.01 0.93
C -0.48 -1.03 0.37
H -0.11 -1.87 -0.23
C -0.56 0.18 -0.57
H 2.85 1.30 1.67
C -1.83 -1.47 0.96
H -1.61 -1.97 1.91
O -3.69 -2.74 0.13
H -3.71 -0.75 1.08
N -2.77 -0.37 1.11
H 0.87 2.35 -1.31
H -3.06 1.17 -2.28
C 1.49 1.47 -1.51

Structure: N[C@@H](C=O)[C@@H]1[C@H](Br)NC[C@H](S)CC[C@H]1C(=O)O